Calculated conformers of CCc1cscc1S (gas phase, atoms numbered as in the SMILES, hydrogens last, ±0.1 kcal/mol)

conformer	shape	energy above the lowest (kcal/mol)
1	C1-C2-C3-C4 95°; C6-C7-S8-H16 -119°	0.00
2	C1-C2-C3-C4 0°; C6-C7-S8-H16 0°	0.26
3	C1-C2-C3-C4 -101°; C6-C7-S8-H16 -3°	0.42
4	C1-C2-C3-C4 0°; C6-C7-S8-H16 180°	0.68